Vibrations (calculated, gas phase, harmonic)

C=CCOC(=O)[C@]1(Cl)CC[C@]2(N(CCCO)COC)SCO[C@H]2O1, C15H24ClNO6S:

Frequencies (harmonic, cm-1): 9, 22, 26, 36, 51, 57, 64, 77, 90, 105, 109, 121, 137, 146, 156, 174, 195, 204, 221, 225, 228, 260, 269, 290, 304, 325, 345, 356, 382, 394, 396, 426, 438, 447, 478, 493, 518, 533, 568, 598, 606, 661, 686, 732, 749, 753, 776, 802, 862, 880, 896, 930, 936, 946, 952, 968, 973, 982, 989, 1000, 1010, 1016, 1045, 1062, 1070, 1076, 1098, 1118, 1124, 1127, 1131, 1154, 1162, 1166, 1181, 1186, 1196, 1212, 1229, 1237, 1239, 1254, 1279, 1300, 1301, 1313, 1323, 1328, 1334, 1344, 1352, 1366, 1378, 1388, 1395, 1398, 1422, 1430, 1437, 1447, 1462, 1474, 1481, 1494, 1500, 1500, 1501, 1507, 1516, 1519, 1528, 1545, 1696, 1806, 2990, 3008, 3011, 3018, 3021, 3037, 3048, 3057, 3058, 3075, 3082, 3090, 3092, 3103, 3118, 3130, 3133, 3147, 3151, 3152, 3152, 3170, 3245, 3843
Zero-point energy: 10.752 eV
Entropy at 298.15 K (vibrations below 60 cm^-1 counted as 60): 722.1 J/(mol K)
Rotational constants (GHz): 0.301, 0.127, 0.118

C=CCOC(=O)[C@]1(Cl)CC[C@]2(N(CCCO)COC)SCO[C@@H]2O1, C15H24ClNO6S:

Frequencies (harmonic, cm-1): 18, 19, 34, 40, 48, 53, 64, 80, 89, 92, 106, 112, 132, 151, 164, 170, 186, 219, 221, 242, 281, 298, 308, 314, 343, 363, 371, 388, 396, 421, 427, 438, 443, 477, 485, 506, 545, 578, 613, 639, 640, 669, 678, 691, 741, 776, 796, 828, 869, 879, 898, 930, 934, 938, 955, 957, 964, 974, 988, 990, 998, 1001, 1017, 1026, 1054, 1054, 1066, 1102, 1109, 1116, 1137, 1152, 1176, 1181, 1187, 1192, 1201, 1223, 1231, 1233, 1242, 1244, 1261, 1287, 1308, 1320, 1321, 1329, 1337, 1348, 1354, 1365, 1369, 1380, 1395, 1398, 1408, 1418, 1434, 1462, 1468, 1480, 1486, 1488, 1499, 1500, 1503, 1511, 1515, 1517, 1527, 1553, 1697, 1793, 2979, 2995, 3014, 3033, 3041, 3052, 3058, 3066, 3076, 3081, 3082, 3088, 3092, 3094, 3120, 3146, 3146, 3146, 3149, 3150, 3152, 3172, 3244, 3692
Zero-point energy: 10.775 eV
Entropy at 298.15 K (vibrations below 60 cm^-1 counted as 60): 712.3 J/(mol K)
Rotational constants (GHz): 0.320, 0.140, 0.124

O=C(O)C[C@H]1C=CC=CC1=O, C8H8O3:

Frequencies (harmonic, cm-1): 26, 49, 83, 146, 204, 250, 331, 426, 473, 497, 516, 531, 570, 636, 661, 696, 739, 782, 839, 871, 914, 968, 981, 995, 1010, 1061, 1117, 1160, 1161, 1188, 1201, 1239, 1275, 1322, 1351, 1411, 1422, 1452, 1471, 1613, 1683, 1722, 1813, 3018, 3063, 3111, 3178, 3185, 3204, 3210, 3770
Zero-point energy: 4.004 eV
Entropy at 298.15 K (vibrations below 60 cm^-1 counted as 60): 412.9 J/(mol K)
Rotational constants (GHz): 2.133, 0.720, 0.588

C[Si](C)(C)COC(=O)Sc1cnc(O)cn1, C9H14N2O3SSi:

Frequencies (harmonic, cm-1): 20, 24, 26, 45, 66, 89, 134, 144, 148, 164, 172, 188, 191, 212, 217, 249, 264, 310, 353, 389, 427, 434, 474, 486, 521, 577, 602, 649, 669, 677, 683, 686, 691, 711, 713, 782, 786, 800, 855, 869, 879, 883, 900, 916, 946, 965, 1039, 1149, 1171, 1198, 1238, 1283, 1291, 1291, 1296, 1298, 1313, 1346, 1421, 1455, 1456, 1460, 1461, 1470, 1471, 1478, 1498, 1591, 1632, 1769, 3027, 3028, 3029, 3064, 3105, 3111, 3113, 3114, 3114, 3123, 3126, 3202, 3207, 3786
Zero-point energy: 6.150 eV
Entropy at 298.15 K (vibrations below 60 cm^-1 counted as 60): 586.5 J/(mol K)
Rotational constants (GHz): 1.088, 0.179, 0.167

COC[C@H](O)CCl, C4H9ClO2:

Frequencies (harmonic, cm-1): 54, 98, 158, 201, 209, 242, 348, 402, 426, 444, 632, 781, 864, 917, 979, 1034, 1112, 1129, 1173, 1180, 1201, 1226, 1266, 1280, 1326, 1394, 1409, 1448, 1481, 1488, 1502, 1510, 1524, 3003, 3009, 3059, 3066, 3086, 3106, 3144, 3175, 3791
Zero-point energy: 3.650 eV
Entropy at 298.15 K (vibrations below 60 cm^-1 counted as 60): 381.1 J/(mol K)
Rotational constants (GHz): 2.840, 1.342, 1.012

C[C@H]1N[C@H](C=O)[C@]2([N+](=O)[O-])[C@@H](N1)[C@H](N(C)C)[C@@H](CN)C[C@H]2/C=N/O, C14H26N6O4:

Frequencies (harmonic, cm-1): 31, 46, 57, 65, 78, 82, 98, 100, 114, 141, 148, 168, 180, 190, 199, 214, 229, 232, 246, 249, 254, 260, 267, 285, 297, 310, 340, 378, 384, 399, 409, 421, 427, 444, 470, 496, 500, 525, 535, 583, 588, 662, 681, 709, 743, 759, 771, 839, 845, 851, 864, 882, 889, 895, 933, 963, 972, 991, 997, 1008, 1020, 1030, 1060, 1066, 1080, 1095, 1097, 1102, 1110, 1118, 1122, 1139, 1160, 1168, 1181, 1185, 1188, 1200, 1216, 1226, 1243, 1265, 1279, 1294, 1302, 1317, 1328, 1329, 1342, 1352, 1355, 1364, 1381, 1382, 1390, 1393, 1405, 1418, 1420, 1421, 1422, 1440, 1447, 1471, 1486, 1495, 1497, 1500, 1508, 1509, 1516, 1523, 1536, 1540, 1586, 1667, 1690, 1769, 2962, 2979, 2995, 3018, 3020, 3024, 3032, 3034, 3037, 3046, 3053, 3065, 3073, 3079, 3088, 3107, 3113, 3119, 3124, 3144, 3159, 3514, 3529, 3536, 3596, 3838
Zero-point energy: 11.600 eV
Entropy at 298.15 K (vibrations below 60 cm^-1 counted as 60): 686.1 J/(mol K)
Rotational constants (GHz): 0.301, 0.228, 0.166